Bonds broken and formed, calculated (isolated molecules, 298.15 K, bond dissociation enthalpies in kJ/mol, from a machine-learned potential, ±2 kJ/mol)

O=C1CC(=O)NC(=O)N1 + chlorine (ClCl) -> O=C1CC(=O)N(Cl)C(=O)N1 + hydrogen chloride (Cl): ΔH 27 kJ/mol
  broken: N-H in O=C1CC(=O)NC(=O)N1 504, Cl-Cl in chlorine (ClCl) 242
  formed: N-Cl in O=C1CC(=O)N(Cl)C(=O)N1 288, H-Cl in hydrogen chloride (Cl) 431